## Bond lengths and angles (calculated, isolated molecules, atoms numbered as in the SMILES, hydrogens last)

### CC(=O)NCOCOCc1ccc(N)cc1

bond,length (Å)
C1-C2,1.508
C2=O3,1.216
C2-N4,1.373
N4-C5,1.432
C5-O6,1.417
O6-C7,1.406
C7-O8,1.397
O8-C9,1.435
C9-C10,1.500
C10:C11,1.391
C11:C12,1.390
C12:C13,1.394
C13-N14,1.396
C13:C15,1.399
C15:C16,1.385
C16:C10,1.396

angle,value (degrees)
C1-C2-O3,122.5
C1-C2-N4,116.7
O3-C2-N4,120.8
C2-N4-C5,123.7
N4-C5-O6,114.2
C5-O6-C7,113.3
O6-C7-O8,113.5
C7-O8-C9,113.7
O8-C9-C10,112.9
C9-C10-C11,121.2
C9-C10-C16,120.6
C11-C10-C16,118.2
C10-C11-C12,121.2
C11-C12-C13,120.3

### CC(=O)OCOCOCC(=O)O

bond,length (Å)
C1-C2,1.493
C2=O3,1.202
C2-O4,1.361
O4-C5,1.417
C5-O6,1.398
O6-C7,1.402
C7-O8,1.400
O8-C9,1.405
C9-C10,1.504
C10=O11,1.199
C10-O12,1.347

angle,value (degrees)
C1-C2-O3,126.4
C1-C2-O4,110.8
O3-C2-O4,122.8
C2-O4-C5,115.8
O4-C5-O6,113.4
C5-O6-C7,115.2
O6-C7-O8,112.1
C7-O8-C9,111.9
O8-C9-C10,108.9
C9-C10-O11,126.6
C9-C10-O12,109.9
O11-C10-O12,123.5

### CC(=O)OCOCOCC(C)(C)C

bond,length (Å)
C1-C2,1.498
C2=O3,1.204
C2-O4,1.350
O4-C5,1.426
C5-O6,1.391
O6-C7,1.414
C7-O8,1.391
O8-C9,1.421
C9-C10,1.521
C10-C11,1.526
C10-C12,1.526
C10-C13,1.526

angle,value (degrees)
C1-C2-O3,125.6
C1-C2-O4,110.8
O3-C2-O4,123.6
C2-O4-C5,115.8
O4-C5-O6,110.4
C5-O6-C7,114.2
O6-C7-O8,112.4
C7-O8-C9,113.3
O8-C9-C10,109.6
C9-C10-C11,109.9
C9-C10-C12,107.6
C9-C10-C13,109.8
C11-C10-C12,109.8
C11-C10-C13,110.0

### CC(=O)OCOCOCC1CC1

bond,length (Å)
C1-C2,1.498
C2=O3,1.200
C2-O4,1.358
O4-C5,1.428
C5-O6,1.390
O6-C7,1.413
C7-O8,1.390
O8-C9,1.425
C9-C10,1.492
C10-C11,1.502
C11-C12,1.504
C12-C10,1.499

angle,value (degrees)
C1-C2-O3,125.7
C1-C2-O4,110.5
O3-C2-O4,123.8
C2-O4-C5,115.6
O4-C5-O6,111.1
C5-O6-C7,113.2
O6-C7-O8,113.0
C7-O8-C9,112.9
O8-C9-C10,108.9
C9-C10-C11,118.2
C9-C10-C12,118.8
C11-C10-C12,60.1
C10-C11-C12,59.8
C11-C12-C10,60.1

### CC(=O)OCOCOCCC(=O)O

bond,length (Å)
C1-C2,1.497
C2=O3,1.204
C2-O4,1.350
O4-C5,1.426
C5-O6,1.391
O6-C7,1.413
C7-O8,1.393
O8-C9,1.419
C9-C10,1.508
C10-C11,1.505
C11=O12,1.202
C11-O13,1.348

angle,value (degrees)
C1-C2-O3,125.6
C1-C2-O4,110.9
O3-C2-O4,123.5
C2-O4-C5,115.8
O4-C5-O6,110.5
C5-O6-C7,114.5
O6-C7-O8,112.2
C7-O8-C9,113.3
O8-C9-C10,107.0
C9-C10-C11,111.3
C10-C11-O12,125.4
C10-C11-O13,111.8
O12-C11-O13,122.7

### CC(=O)OCOCOCCF

bond,length (Å)
C1-C2,1.496
C2=O3,1.201
C2-O4,1.356
O4-C5,1.421
C5-O6,1.394
O6-C7,1.407
C7-O8,1.395
O8-C9,1.419
C9-C10,1.498
C10-F11,1.385

angle,value (degrees)
C1-C2-O3,126.2
C1-C2-O4,110.4
O3-C2-O4,123.4
C2-O4-C5,115.9
O4-C5-O6,113.2
C5-O6-C7,115.1
O6-C7-O8,112.0
C7-O8-C9,112.1
O8-C9-C10,108.7
C9-C10-F11,110.7